Calculated forces (±0.2 kcal/mol/Å), one bond to hydrogen stretched or pressed. Atoms in the order of the SMILES, hydrogens last

molecule,bond,relaxed length (Å),length (Å),"force on H, away from its neighbour (kcal/mol/Å)",energy above the relaxed shape (kcal/mol)
CC/C(COc1ccccc1)=N\O,C2–H17,1.090,1.199,-60.6,3.7